**Acidities (computed, gas phase, 298.15 K, ±2 kJ/mol)**

**O=C(CCc1ccccc1)SCCO**

| ion formed | atom | deprotonation enthalpy (kJ/mol) |
| --- | --- | --- |
| O=C([CH-]Cc1ccccc1)SCCO | C | 1460 |
| O=C(CCc1ccccc1)SCC[O-] | O | 1547 |

**CS(=O)C=COCC(C)(C)C**

| ion formed | atom | deprotonation enthalpy (kJ/mol) |
| --- | --- | --- |
| [CH2-]S(=O)C=COCC(C)(C)C | C | 1569 |

**C=CCC=CC(=O)CC#N**

| ion formed | atom | deprotonation enthalpy (kJ/mol) |
| --- | --- | --- |
| C=CCC=CC(=O)[CH-]C#N | C | 1401 |

**COc1ccc2nc(N(C)C)[nH]c2c1**

| ion formed | atom | deprotonation enthalpy (kJ/mol) |
| --- | --- | --- |
| COc1ccc2nc(N(C)C)[n-]c2c1 | N | 1421 |

**COc1nc(NC(C)=O)co1**

| ion formed | atom | deprotonation enthalpy (kJ/mol) |
| --- | --- | --- |
| COc1nc([N-]C(C)=O)co1 | N | 1455 |
| [CH2-]C(=O)Nc1coc(OC)n1 | C | 1541 |

**CC(=O)C1CCN(C(C)(C)C)C(=O)C1**

| ion formed | atom | deprotonation enthalpy (kJ/mol) |
| --- | --- | --- |
| [CH2-]C(=O)C1CCN(C(C)(C)C)C(=O)C1 | C | 1502 |
| CC(=O)[C-]1CCN(C(C)(C)C)C(=O)C1 | C | 1505 |
| CC(=O)C1[CH-]C(=O)N(C(C)(C)C)CC1 | C | 1536 |